Conformers, computed (isolated molecules, atoms numbered as in the SMILES, hydrogens last, from a machine-learned potential, ±0.4 kJ/mol)

**c1cnc(S[C@@H]2C[C@H]3OCC[C@H]3SCS2)cn1**

conformer  shape                               energy above the lowest (kJ/mol)
1          N3-C4-S5-C6 21°; C4-S5-C6-C7 -162°  0.00
2          N3-C4-S5-C6 18°; C4-S5-C6-C7 -159°  3.80
3          N3-C4-S5-C6 2°; C4-S5-C6-C7 -84°    7.82
4          N3-C4-S5-C6 10°; C4-S5-C6-C7 -160°  8.60

**c1cnc(S[C@@H]2CC[C@@H](C[C@H]3CCCCO3)C2)cn1**

conformer  shape                                                                                              energy above the lowest (kJ/mol)
1          N3-C4-S5-C6 3°; C4-S5-C6-C7 -165°; C8-C9-C10-C11 73°; C9-C10-C11-C12 172°; C10 on C11 equatorial   0.00
2          N3-C4-S5-C6 -3°; C4-S5-C6-C7 -76°; C8-C9-C10-C11 -61°; C9-C10-C11-C12 179°; C10 on C11 equatorial  0.54
3          N3-C4-S5-C6 7°; C4-S5-C6-C7 -173°; C8-C9-C10-C11 -64°; C9-C10-C11-C12 178°; C10 on C11 equatorial  1.95
4          N3-C4-S5-C6 -3°; C4-S5-C6-C7 -80°; C8-C9-C10-C11 72°; C9-C10-C11-C12 174°; C10 on C11 equatorial   4.42
5          N3-C4-S5-C6 5°; C4-S5-C6-C7 -170°; C8-C9-C10-C11 -70°; C9-C10-C11-C12 179°; C10 on C11 equatorial  4.81

**c1cnc(S[C@@H]2CC[C@H](C[C@H]3CCCCO3)C2)cn1**

conformer  shape                                                                                              energy above the lowest (kJ/mol)
1          N3-C4-S5-C6 -3°; C4-S5-C6-C7 -71°; C8-C9-C10-C11 59°; C9-C10-C11-C12 59°; C10 on C11 equatorial    0.00
2          N3-C4-S5-C6 3°; C4-S5-C6-C7 -167°; C8-C9-C10-C11 73°; C9-C10-C11-C12 175°; C10 on C11 equatorial   0.71
3          N3-C4-S5-C6 -3°; C4-S5-C6-C7 -73°; C8-C9-C10-C11 180°; C9-C10-C11-C12 -53°; C10 on C11 equatorial  1.95
4          N3-C4-S5-C6 5°; C4-S5-C6-C7 -167°; C8-C9-C10-C11 179°; C9-C10-C11-C12 -52°; C10 on C11 equatorial  3.18
5          N3-C4-S5-C6 6°; C4-S5-C6-C7 -174°; C8-C9-C10-C11 68°; C9-C10-C11-C12 171°; C10 on C11 equatorial   3.52

**c1cnc(SC[C@@]23SCCCC[C@@H]2COCS3)cn1**

conformer  shape                                                                                                        energy above the lowest (kJ/mol)
1          N3-C4-S5-C6 -3°; C4-S5-C6-C7 -114°; S5-C6-C7-S8 -62°; C6 on C7 axial; S8 on C7 equatorial; C12 on C13 axial  0.00
2          N3-C4-S5-C6 33°; C4-S5-C6-C7 95°; S5-C6-C7-S8 -69°; C6 on C7 axial; S8 on C7 equatorial; C12 on C13 axial    5.34
3          N3-C4-S5-C6 6°; C4-S5-C6-C7 108°; S5-C6-C7-S8 54°; C6 on C7 axial; S8 on C7 equatorial; C12 on C13 axial     5.40
4          N3-C4-S5-C6 -137°; C4-S5-C6-C7 89°; S5-C6-C7-S8 -71°; C6 on C7 axial; S8 on C7 equatorial; C12 on C13 axial  12.46
5          N3-C4-S5-C6 114°; C4-S5-C6-C7 -94°; S5-C6-C7-S8 -68°; C6 on C7 axial; S8 on C7 equatorial; C12 on C13 axial  12.68